Computed conformers (isolated molecules, atoms numbered as in the SMILES, hydrogens last, machine-learned potential, ±0.004 eV)

**CN[C@]1(CN)C[C@](O)(C#N)S[C@H]1S(=O)(=O)c1cc(NO)ncn1**

{"conformer": "1", "shape": "C1-N2-C3-C4 -83°; N2-C3-C4-N5 68°; C3-C4-N5-H30 -148°; C6-C7-O8-H34 57°; S11-C12-S13-O14 59°; hydrogen bond N5-H···O15 2.20 Å; hydrogen bond O8-H···O14 1.97 Å", "delta_e_ev": 0.000}
{"conformer": "2", "shape": "C1-N2-C3-C4 167°; N2-C3-C4-N5 176°; C3-C4-N5-H30 -80°; C6-C7-O8-H34 56°; S11-C12-S13-O14 -55°; hydrogen bond N5-H···O15 2.10 Å; hydrogen bond O8-H···N5 1.73 Å", "delta_e_ev": 0.062}
{"conformer": "3", "shape": "C1-N2-C3-C4 -63°; N2-C3-C4-N5 -164°; C3-C4-N5-H30 145°; C6-C7-O8-H34 31°; S11-C12-S13-O14 -166°; hydrogen bond N5-H···O15 2.04 Å; hydrogen bond O8-H···N5 1.73 Å", "delta_e_ev": 0.132}
{"conformer": "4", "shape": "C1-N2-C3-C4 178°; N2-C3-C4-N5 -178°; C3-C4-N5-H30 163°; C6-C7-O8-H34 55°; S11-C12-S13-O14 -57°; hydrogen bond N5-H···O15 2.07 Å; hydrogen bond O8-H···N5 1.73 Å; hydrogen bond O20-H···N21 1.96 Å", "delta_e_ev": 0.135}
{"conformer": "5", "shape": "C1-N2-C3-C4 -69°; N2-C3-C4-N5 -55°; C3-C4-N5-H30 40°; C6-C7-O8-H34 59°; S11-C12-S13-O14 67°; hydrogen bond O8-H···O14 2.04 Å; hydrogen bond O20-H···N21 1.95 Å", "delta_e_ev": 0.246}

**CN[C@]1(CN)C[C@](O)(C#N)S[C@@H]1S(=O)(=O)c1cc(NO)ncn1**

{"conformer": "1", "shape": "C1-N2-C3-C4 58°; N2-C3-C4-N5 54°; C3-C4-N5-H30 160°; C6-C7-O8-H34 178°; S11-C12-S13-O14 -64°; hydrogen bond O20-H···N21 1.94 Å", "delta_e_ev": 0.000}
{"conformer": "2", "shape": "C1-N2-C3-C4 -53°; N2-C3-C4-N5 -60°; C3-C4-N5-H30 -79°; C6-C7-O8-H34 179°; S11-C12-S13-O14 -76°", "delta_e_ev": 0.061}
{"conformer": "3", "shape": "C1-N2-C3-C4 -37°; N2-C3-C4-N5 -174°; C3-C4-N5-H30 -70°; C6-C7-O8-H34 54°; S11-C12-S13-O14 165°; hydrogen bond O8-H···N5 1.84 Å; hydrogen bond O20-H···N21 1.94 Å", "delta_e_ev": 0.075}
{"conformer": "4", "shape": "C1-N2-C3-C4 55°; N2-C3-C4-N5 52°; C3-C4-N5-H30 71°; C6-C7-O8-H34 172°; S11-C12-S13-O14 38°; hydrogen bond N2-H···O15 2.22 Å", "delta_e_ev": 0.097}
{"conformer": "5", "shape": "C1-N2-C3-C4 57°; N2-C3-C4-N5 50°; C3-C4-N5-H30 90°; C6-C7-O8-H34 178°; S11-C12-S13-O14 53°", "delta_e_ev": 0.100}

**CN[C@]1(CN)C[C@@](O)(C#N)S[C@H]1S(=O)(=O)c1cc(NO)ncn1**

{"conformer": "1", "shape": "C1-N2-C3-C4 -76°; N2-C3-C4-N5 -54°; C3-C4-N5-H30 -85°; C6-C7-O8-H34 -49°; S11-C12-S13-O14 80°; hydrogen bond N2-H···N5 2.25 Å; hydrogen bond O8-H···N2 1.92 Å", "delta_e_ev": 0.000}
{"conformer": "2", "shape": "C1-N2-C3-C4 -90°; N2-C3-C4-N5 59°; C3-C4-N5-H30 87°; C6-C7-O8-H34 -47°; S11-C12-S13-O14 -159°; hydrogen bond N5-H···O14 2.17 Å; hydrogen bond O8-H···N2 1.91 Å", "delta_e_ev": 0.148}
{"conformer": "3", "shape": "C1-N2-C3-C4 66°; N2-C3-C4-N5 54°; C3-C4-N5-H30 -65°; C6-C7-O8-H34 179°; S11-C12-S13-O14 -161°", "delta_e_ev": 0.160}
{"conformer": "4", "shape": "C1-N2-C3-C4 -72°; N2-C3-C4-N5 -59°; C3-C4-N5-H30 177°; C6-C7-O8-H34 74°; S11-C12-S13-O14 -53°; hydrogen bond N2-H···O8 2.14 Å", "delta_e_ev": 0.191}
{"conformer": "5", "shape": "C1-N2-C3-C4 72°; N2-C3-C4-N5 -164°; C3-C4-N5-H30 147°; C6-C7-O8-H34 177°; S11-C12-S13-O14 -169°; hydrogen bond N5-H···O14 2.25 Å", "delta_e_ev": 0.206}

**CN[C@]1(CN)C[C@@](O)(C#N)S[C@@H]1S(=O)(=O)c1cc(NO)ncn1**

{"conformer": "1", "shape": "C1-N2-C3-C4 45°; N2-C3-C4-N5 169°; C3-C4-N5-H30 -91°; C6-C7-O8-H34 -53°; S11-C12-S13-O14 165°; hydrogen bond N2-H···O15 2.09 Å; hydrogen bond O8-H···N2 1.91 Å", "delta_e_ev": 0.000}
{"conformer": "2", "shape": "C1-N2-C3-C4 -58°; N2-C3-C4-N5 -53°; C3-C4-N5-H30 -85°; C6-C7-O8-H34 -58°; S11-C12-S13-O14 171°; hydrogen bond O8-H···O15 2.03 Å", "delta_e_ev": 0.003}
{"conformer": "3", "shape": "C1-N2-C3-C4 44°; N2-C3-C4-N5 168°; C3-C4-N5-H30 54°; C6-C7-O8-H34 -53°; S11-C12-S13-O14 165°; hydrogen bond N2-H···O15 2.09 Å; hydrogen bond O8-H···N2 1.90 Å", "delta_e_ev": 0.105}
{"conformer": "4", "shape": "C1-N2-C3-C4 77°; N2-C3-C4-N5 63°; C3-C4-N5-H30 -63°; C6-C7-O8-H34 -59°; S11-C12-S13-O14 -55°; hydrogen bond N2-H···O15 2.11 Å; hydrogen bond O8-H···O14 1.97 Å; hydrogen bond O20-H···N21 1.95 Å", "delta_e_ev": 0.106}
{"conformer": "5", "shape": "C1-N2-C3-C4 42°; N2-C3-C4-N5 -84°; C3-C4-N5-H30 -65°; C6-C7-O8-H34 -52°; S11-C12-S13-O14 168°; hydrogen bond N2-H···O15 2.07 Å; hydrogen bond O8-H···N2 1.89 Å", "delta_e_ev": 0.211}

**CN[C@]1(CN)CCCNC1**

{"conformer": "1", "shape": "C1-N2-C3-C4 -69°; N2-C3-C4-N5 -56°; C3-C4-N5-H17 38°; N2 on C3 equatorial; C4 on C3 axial", "delta_e_ev": 0.000}
{"conformer": "2", "shape": "C1-N2-C3-C4 -175°; N2-C3-C4-N5 62°; C3-C4-N5-H17 76°; N2 on C3 equatorial; C4 on C3 axial", "delta_e_ev": 0.027}
{"conformer": "3", "shape": "C1-N2-C3-C4 -171°; N2-C3-C4-N5 60°; C3-C4-N5-H17 -59°; N2 on C3 equatorial; C4 on C3 axial", "delta_e_ev": 0.055}
{"conformer": "4", "shape": "C1-N2-C3-C4 62°; N2-C3-C4-N5 -86°; C3-C4-N5-H17 -79°; N2 on C3 equatorial; C4 on C3 axial", "delta_e_ev": 0.108}
{"conformer": "5", "shape": "C1-N2-C3-C4 176°; N2-C3-C4-N5 -177°; C3-C4-N5-H17 -53°; N2 on C3 equatorial; C4 on C3 axial; hydrogen bond N5-H···N9 2.24 Å", "delta_e_ev": 0.153}

**CN[C@]1(CNC(=O)C2CCCCCC2)CNC[C@H]2OCC[C@]21CN**

{"conformer": "1", "shape": "C1-N2-C3-C4 66°; N2-C3-C4-N5 37°; C3-C4-N5-C6 179°; C4-N5-C6-O7 -8°; N5-C6-C8-C9 129°; N2 on C3 axial; C4 on C3 equatorial; O19 on C18 equatorial; C21 on C22 axial; C23 on C22 equatorial; hydrogen bond N24-H···O19 2.24 Å", "delta_e_ev": 0.000}
{"conformer": "2", "shape": "C1-N2-C3-C4 65°; N2-C3-C4-N5 42°; C3-C4-N5-C6 -180°; C4-N5-C6-O7 -11°; N5-C6-C8-C9 -92°; N2 on C3 axial; C4 on C3 equatorial; O19 on C18 equatorial; C21 on C22 axial; C23 on C22 equatorial", "delta_e_ev": 0.029}
{"conformer": "3", "shape": "C1-N2-C3-C4 172°; N2-C3-C4-N5 -57°; C3-C4-N5-C6 -107°; C4-N5-C6-O7 -10°; N5-C6-C8-C9 -83°; N2 on C3 axial; C4 on C3 equatorial; O19 on C18 equatorial; C21 on C22 axial; C23 on C22 equatorial; hydrogen bond N24-H···O19 2.23 Å", "delta_e_ev": 0.076}
{"conformer": "4", "shape": "C1-N2-C3-C4 154°; N2-C3-C4-N5 52°; C3-C4-N5-C6 -92°; C4-N5-C6-O7 1°; N5-C6-C8-C9 68°; N2 on C3 axial; C4 on C3 equatorial; O19 on C18 equatorial; C21 on C22 axial; C23 on C22 equatorial; hydrogen bond N2-H···O7 2.16 Å; hydrogen bond N24-H···N2 2.27 Å", "delta_e_ev": 0.171}
{"conformer": "5", "shape": "C1-N2-C3-C4 -54°; N2-C3-C4-N5 -66°; C3-C4-N5-C6 107°; C4-N5-C6-O7 -1°; N5-C6-C8-C9 -37°; hydrogen bond N16-H···N24 2.22 Å", "delta_e_ev": 0.223}